**Conformers (calculated, gas phase, atoms numbered as in the SMILES, hydrogens last, machine-learned potential, ±0.1 kcal/mol)**

N#CCC[C@@H](CC=O)C(F)F

conformer	shape	ΔE (kcal/mol)
1	C2-C3-C4-C5 -77°; C3-C4-C5-C6 61°; C4-C5-C6-C7 -88°; C5-C6-C7-O8 -8°; C4-C5-C9-F10 -67°	0.00
2	C2-C3-C4-C5 -62°; C3-C4-C5-C6 91°; C4-C5-C6-C7 -167°; C5-C6-C7-O8 0°; C4-C5-C9-F10 -57°	0.34
3	C2-C3-C4-C5 -62°; C3-C4-C5-C6 149°; C4-C5-C6-C7 60°; C5-C6-C7-O8 3°; C4-C5-C9-F10 62°	0.47
4	C2-C3-C4-C5 74°; C3-C4-C5-C6 -52°; C4-C5-C6-C7 -63°; C5-C6-C7-O8 -13°; C4-C5-C9-F10 -70°	0.81
5	C2-C3-C4-C5 -178°; C3-C4-C5-C6 166°; C4-C5-C6-C7 -75°; C5-C6-C7-O8 -4°; C4-C5-C9-F10 177°	1.06

N#CCC[C@@H](CC=O)C1CCC1

conformer	shape	ΔE (kcal/mol)
1	C2-C3-C4-C5 -78°; C3-C4-C5-C6 58°; C4-C5-C6-C7 -85°; C5-C6-C7-O8 -10°; C4-C5-C9-C10 169°	0.00
2	C2-C3-C4-C5 55°; C3-C4-C5-C6 61°; C4-C5-C6-C7 -82°; C5-C6-C7-O8 120°; C4-C5-C9-C10 65°	0.77
3	C2-C3-C4-C5 -69°; C3-C4-C5-C6 -53°; C4-C5-C6-C7 -55°; C5-C6-C7-O8 108°; C4-C5-C9-C10 163°	1.17
4	C2-C3-C4-C5 180°; C3-C4-C5-C6 163°; C4-C5-C6-C7 -72°; C5-C6-C7-O8 -6°; C4-C5-C9-C10 178°	1.17
5	C2-C3-C4-C5 171°; C3-C4-C5-C6 55°; C4-C5-C6-C7 56°; C5-C6-C7-O8 -102°; C4-C5-C9-C10 172°	1.86

N#CCC[C@@H](CC=O)c1ccccc1

conformer	shape	ΔE (kcal/mol)
1	C2-C3-C4-C5 -60°; C3-C4-C5-C6 179°; C4-C5-C6-C7 -166°; C5-C6-C7-O8 9°; C4-C5-C9-C10 117°	0.00
2	C2-C3-C4-C5 -57°; C3-C4-C5-C6 178°; C4-C5-C6-C7 -65°; C5-C6-C7-O8 119°; C4-C5-C9-C10 -67°	0.08
3	C2-C3-C4-C5 51°; C3-C4-C5-C6 54°; C4-C5-C6-C7 60°; C5-C6-C7-O8 -83°; C4-C5-C9-C10 132°	1.35
4	C2-C3-C4-C5 65°; C3-C4-C5-C6 -74°; C4-C5-C6-C7 -162°; C5-C6-C7-O8 9°; C4-C5-C9-C10 91°	1.52
5	C2-C3-C4-C5 179°; C3-C4-C5-C6 176°; C4-C5-C6-C7 -66°; C5-C6-C7-O8 120°; C4-C5-C9-C10 -62°	1.61